## Computed conformers (gas phase, atoms numbered as in the SMILES, hydrogens last, machine-learned potential, ±0.1 kcal/mol)

### CC#CC[C@H](C=O)OC(F)(F)F

conformer,shape,ΔE (kcal/mol)
1,C3-C4-C5-C6 -173°; C4-C5-C6-O7 51°; C4-C5-O8-C9 -141°; C5-O8-C9-F10 -177°,0.00
2,C3-C4-C5-C6 57°; C4-C5-C6-O7 73°; C4-C5-O8-C9 -153°; C5-O8-C9-F10 -175°,0.17
3,C3-C4-C5-C6 62°; C4-C5-C6-O7 56°; C4-C5-O8-C9 -100°; C5-O8-C9-F10 57°,0.46
4,C3-C4-C5-C6 -62°; C4-C5-C6-O7 -119°; C4-C5-O8-C9 -141°; C5-O8-C9-F10 -175°,1.20
5,C3-C4-C5-C6 -75°; C4-C5-C6-O7 6°; C4-C5-O8-C9 -107°; C5-O8-C9-F10 177°,1.35

### CS(=O)(=O)/C=C/CCO

conformer,shape,ΔE (kcal/mol)
1,C1-S2-C5-C6 -115°; C5-C6-C7-C8 102°; C6-C7-C8-O9 -67°; C7-C8-O9-H19 65°,0.00
2,C1-S2-C5-C6 -111°; C5-C6-C7-C8 -122°; C6-C7-C8-O9 64°; C7-C8-O9-H19 -179°,0.57
3,C1-S2-C5-C6 -114°; C5-C6-C7-C8 5°; C6-C7-C8-O9 -64°; C7-C8-O9-H19 -67°,0.94
4,C1-S2-C5-C6 113°; C5-C6-C7-C8 -116°; C6-C7-C8-O9 -176°; C7-C8-O9-H19 -178°,0.95
5,C1-S2-C5-C6 112°; C5-C6-C7-C8 -119°; C6-C7-C8-O9 -174°; C7-C8-O9-H19 -69°,1.37